Enthalpies of isomers of C10H15FO (computed, gas phase, 298.15 K, machine-learned potential, ±0.5 kcal/mol)

isomer: relative enthalpy (kcal/mol)
- C=C[C@H](CF)OC/C=C/C(=C)C: 0.0
- C=C[C@H](OC/C=C/CF)C(=C)C: 3.8